**Computed conformers (gas phase, atoms numbered as in the SMILES, hydrogens last, from a machine-learned potential, ±0.004 eV)**

**CC(=O)c1cccc(/C=C/c2ccncc2)c1**

conformer	shape	energy above the lowest (eV)
1	C1-C2-C4-C5 1°; C7-C8-C9-C10 179°; C9-C10-C11-C12 0°	0.000
2	C1-C2-C4-C5 1°; C7-C8-C9-C10 5°; C9-C10-C11-C12 -175°	0.003
3	C1-C2-C4-C5 178°; C7-C8-C9-C10 168°; C9-C10-C11-C12 -10°	0.010

**CC(=O)c1cccc(/C=C\c2ccncc2)c1**

conformer	shape	energy above the lowest (eV)
1	C1-C2-C4-C5 177°; C7-C8-C9-C10 -145°; C9-C10-C11-C12 -137°	0.000
2	C1-C2-C4-C5 1°; C7-C8-C9-C10 -41°; C9-C10-C11-C12 -41°	0.029
3	C1-C2-C4-C5 180°; C7-C8-C9-C10 -41°; C9-C10-C11-C12 143°	0.039